Reaction enthalpies from bond strengths, computed (gas phase, 298.15 K, bond dissociation enthalpies in kcal/mol, ±0.5 kcal/mol)

CSCC(=O)C=CCF + ClCl -> CSCC(=O)C=CCl + FCCl
Broken: C-C in CSCC(=O)C=CCF 102.8, Cl-Cl in ClCl 57.8
Formed: C-Cl in CSCC(=O)C=CCl 94.8, C-Cl in FCCl 84.9
ΔH = 160.6 - 179.7 = -19.1 kcal/mol

CC(=O)CC(Cl)CF + CCl -> CCC(Cl)CF + CC(=O)Cl
Broken: C-C in CC(=O)CC(Cl)CF 84.2, C-Cl in CCl 83.6
Formed: C-C in CCC(Cl)CF 91.2, C-Cl in CC(=O)Cl 84.2
ΔH = 167.8 - 175.4 = -7.6 kcal/mol